## Isomers of C5H8N2O4, calculated (isolated molecules, 298.15 K, from a machine-learned potential, ±0.009 eV)

isomer,relative enthalpy (eV)
N#CC[C@H](O)[C@H](O)C[N+](=O)[O-],0.008
N#CC[C@H](O)[C@@H](O)C[N+](=O)[O-],0.000